## Isomers (computed, isolated molecules, 298.15 K)

### C6H9NO3 (±0.2 kcal/mol)

isomer: enthalpy above the lowest of these (kcal/mol)
COC(=O)C/C=N/CC=O: 0.0
COC(=O)C/C=N\CC=O: 3.3

### C5H10S2 (±0.17 kcal/mol)

CS[C@H]1CC[C@@H]1S: 0.0
CS[C@H]1CC[C@H]1S: 0.2

### C14H28 (±0.6 kcal/mol)

CC(C)(C)[C@@H]1CC[C@@H](C(C)(C)C)CC1: 0.0
CC(C)(C)[C@H]1CCC[C@@H](C(C)(C)C)C1: 0.0
CC(C)(C)CC(C)(C)C1CCCCC1: 6.5
CC(C)(C)[C@H]1CCCC[C@@H]1C(C)(C)C: 9.9

### C12H17NO2S3 (±0.3 kcal/mol)

CS[C@H]1CCS[C@]1(NC(C)=O)OCc1ccsc1: 0.0
CS[C@H]1CCS[C@@]1(NC(C)=O)OCc1ccsc1: 0.8

### C6H12NO4P (±0.2 kcal/mol)

COP(=O)(/C=C\CC(N)=O)OC: 0.0
COP(=O)(/C=C/CC(N)=O)OC: 3.2

### C9H9N3O (±0.6 kcal/mol)

N#Cc1cccc(NC(=O)CN)c1: 0.0
N#Cc1cccc(C(=O)NCN)c1: 0.8
N#CCNC(=O)c1cccc(N)c1: 1.9

### C17H22ClNO (±0.3 kcal/mol)

Clc1ccccc1OC[C@H]1C[C@@H]2[C@H]3CCC[C@H]3N[C@@H]2C1: 0.0
Clc1ccccc1OC[C@H]1C[C@H]2[C@@H]3CCC[C@H]3N[C@H]2C1: 7.6
Clc1ccccc1OC[C@H]1C[C@@H]2[C@H]3CCC[C@@H]3N[C@H]2C1: 19.1
Clc1ccccc1OC[C@H]1C[C@H]2[C@@H]3CCC[C@H]3N[C@@H]2C1: 19.1

### C8H8BNO4 (±0.2 kcal/mol)

O=[N+]([O-])/C=C/c1cccc(B(O)O)c1: 0.0
O=[N+]([O-])/C=C\c1cccc(B(O)O)c1: 5.1